# Calculated geometry (isolated molecules, Å, at the energy minimum)

28
C12H11F3O2
H 3.76 -1.37 -2.81
C -2.91 2.40 -0.01
H -0.86 1.74 -0.45
C 4.24 -0.93 -1.94
H 4.89 -1.68 -1.50
C -0.62 -1.39 2.18
H -1.43 -1.35 2.89
C 1.46 -1.49 0.37
C 3.18 -0.54 -0.95
C 1.49 -2.32 1.48
C -1.74 1.48 0.12
H 4.80 -0.05 -2.22
O 2.48 -1.65 -0.56
C -1.75 0.39 0.90
H -2.64 3.42 0.26
H 0.41 -0.01 -0.75
C -3.45 2.45 -1.42
F -2.51 2.83 -2.29
H -2.64 0.17 1.48
H 0.45 -2.91 3.25
F -3.91 1.27 -1.82
C 0.44 -2.27 2.39
H 2.32 -3.00 1.61
F -4.46 3.33 -1.51
C 0.41 -0.62 0.14
H -3.73 2.09 0.64
C -0.64 -0.55 1.07
O 2.97 0.56 -0.54

Structure: CC(=O)Oc1cccc(/C=C/CC(F)(F)F)c1

26
C11H12O3
C 1.78 -2.42 1.82
H 0.91 3.33 -3.33
H 0.74 0.72 0.47
O 1.71 -3.21 0.92
H 2.22 -2.56 3.89
H -0.67 4.69 -1.46
O 0.95 -1.35 1.95
C -0.36 2.59 -1.26
H -2.84 -0.53 -1.56
C -2.04 -1.90 -0.12
C -1.14 1.51 -1.41
H -1.36 3.72 -2.77
H 3.30 -1.50 2.99
H 0.43 2.61 -0.52
C -2.05 -0.71 -0.84
C -1.03 -2.15 0.81
C -0.05 0.01 0.28
H 3.45 -3.27 2.81
H -1.00 -3.07 1.37
C -0.50 3.82 -2.09
H -1.92 1.55 -2.16
O 0.69 4.11 -2.82
C -1.07 0.26 -0.64
H -2.81 -2.64 -0.28
C -0.05 -1.18 0.99
C 2.76 -2.44 2.95

Structure: CC(=O)Oc1cccc(/C=C/CO)c1

26
C11H12O3
C 0.67 -2.38 0.62
H 0.12 3.66 -0.70
C 0.43 2.17 -2.13
H -2.92 1.47 2.46
C -2.05 1.20 1.88
O 1.53 0.04 -2.43
C -1.44 -0.03 2.09
C -0.32 -0.35 1.35
H 0.82 2.89 -2.84
H 0.58 -4.19 1.71
C -1.55 2.08 0.92
H -1.82 -0.73 2.83
H 1.11 0.27 -0.13
C 0.07 2.60 -0.91
C -0.43 1.73 0.16
C 0.21 0.52 0.42
H 2.12 -3.35 1.83
H 0.04 0.75 -3.66
H 1.30 -0.85 -2.13
H 1.69 -4.21 0.32
C 0.30 0.75 -2.60
O 0.49 -2.13 -0.55
H -2.05 3.02 0.75
C 1.32 -3.62 1.15
H -0.50 0.25 -2.06
O 0.30 -1.57 1.64

Structure: CC(=O)Oc1cccc(/C=C\CO)c1

25
C12H11NO
C -1.00 0.14 -2.50
O -1.78 -0.26 -3.34
C 0.17 -0.26 -0.30
H 0.14 -2.99 1.70
H 0.01 2.21 3.09
C -0.68 -0.71 -1.31
H -1.88 -2.32 -2.03
C -1.23 -1.99 -1.23
H 0.75 1.37 -2.65
C 0.45 -1.07 0.81
N 1.21 3.43 0.44
C -0.33 1.48 -2.63
C 1.33 -0.60 1.90
C 1.30 0.61 2.47
H -0.67 1.96 -3.54
H 2.02 0.83 3.24
H -0.57 2.12 -1.77
H 2.05 -1.31 2.27
H -1.36 -3.80 -0.09
C 0.80 2.68 1.22
H -0.61 1.26 1.74
C 0.29 1.69 2.17
H 0.63 0.71 -0.38
C -0.09 -2.35 0.86
C -0.94 -2.81 -0.15

Structure: CC(=O)c1cccc(/C=C\CC#N)c1